Computed geometry of NCC(=O)c1cccc(-c2ccccc2)c1, C14H13NO (isolated molecules, Å, at the energy minimum)

Rotational constants (GHz): 1.301, 0.249, 0.215

29
C14H13NO
N -2.327 3.668 3.208
C 1.779 -3.738 -1.711
C 1.795 -2.414 -1.292
O -2.189 1.130 2.118
H 0.667 3.394 0.546
C 1.572 0.588 -1.114
H -0.338 3.570 2.606
H -1.064 -0.513 0.710
H 2.294 0.251 -1.846
C -0.315 1.481 0.723
C -0.625 -3.710 -1.706
C -0.608 -2.386 -1.285
H 0.556 -5.421 -2.247
H 2.740 -1.921 -1.107
C -1.331 3.350 2.210
C 0.569 -4.390 -1.921
H 2.325 2.593 -1.087
C -0.322 0.154 0.294
H -1.462 4.004 1.345
C 0.646 2.362 0.227
C 0.602 -1.720 -1.074
C 1.587 1.910 -0.692
H -1.540 -1.857 -1.137
H -1.570 -4.208 -1.872
H -3.241 3.405 2.860
C -1.348 1.908 1.715
H 2.711 -4.263 -1.865
C 0.617 -0.311 -0.625
H -2.182 3.082 4.021